Proton affinities, computed (isolated molecules, 298.15 K, ±2 kJ/mol)

CS(=O)(=O)c1ccc(F)cc1:

ion formed	atom	proton affinity (kJ/mol)
CS(=O)(=[OH+])c1ccc(F)cc1	O	816.0

C#CCNS(=O)(=O)c1cccc(CN)c1:

ion formed	atom	proton affinity (kJ/mol)
C#CCNS(=O)(=O)c1cccc(C[NH3+])c1	N	911.5
C#CCNS(=O)(=[OH+])c1cccc(CN)c1	O	837.5

C#CC1C=CNC=C1:

ion formed	atom	proton affinity (kJ/mol)
C#CC1C=C[NH2+]C=C1	N	858.3

O=Cc1cc(C(=O)O)no1:

ion formed	atom	proton affinity (kJ/mol)
O=Cc1cc(C(=O)O)[nH+]o1	N	808.8
O=Cc1cc(C(O)=[OH+])no1	O	780.9
O=C(O)c1cc(C=[OH+])on1	O	764.8
O=Cc1cc(C(=O)[OH2+])no1	O	700.0

C=CCC1(C)OCCO1:

ion formed	atom	proton affinity (kJ/mol)
C=CCC1(C)OCC[OH+]1	O	845.3

CC#CPCc1ccc(OC)cc1:

ion formed	atom	proton affinity (kJ/mol)
CC#C[PH2+]Cc1ccc(OC)cc1	P	923.4
CC#CPCc1ccc([OH+]C)cc1	O	797.8

CN(C)c1cccc(C(=O)NCBr)c1:

ion formed	atom	proton affinity (kJ/mol)
C[NH+](C)c1cccc(C(=O)NCBr)c1	N	929.3
CN(C)c1cccc(C(=[OH+])NCBr)c1	O	905.1

O=[N+]([O-])c1ccc(C(Cl)CO)cc1:

ion formed	atom	proton affinity (kJ/mol)
O=[N+]([O-])c1ccc(C(Cl)C[OH2+])cc1	O	756.1